Calculated isomers (gas phase, 298.15 K)

**C10H10N4O3S (±1.2 kJ/mol)**

isomer: ΔH relative to the lowest isomer listed (kJ/mol)
O/N=C/[C@H](Sc1nnco1)[C@H](O)c1ccncc1: 6.6
O/N=C\[C@H](Sc1nnco1)[C@@H](O)c1ccncc1: 5.4
O/N=C\[C@H](Sc1nnco1)[C@H](O)c1ccncc1: 5.2
O/N=C/[C@H](Sc1nnco1)[C@@H](O)c1ccncc1: 0.0

**C11H18OSi (±2 kJ/mol)**

C=C/C=C(\C(=O)C1CC1)[Si](C)(C)C: 148.8
CC(=O)/C=C/C=C/C=C/[Si](C)(C)C: 96.9
COc1cc(C)cc([Si](C)(C)C)c1: 2.2
COc1cccc(C[Si](C)(C)C)c1: 0.0

**C13H11N (±3 kJ/mol)**

CC#C/C=C\c1cccc(CC#N)c1: 152.0
C=Cc1ncccc1-c1ccccc1: 3.3
C(=C\c1ccncc1)/c1ccccc1: 0.0

**C14H15NO2 (±1.1 kJ/mol)**

COc1ccc([C@@H]2C=C[C@@H](C(N)=O)C=C2)cc1: 1.9
COc1ccc([C@@H]2C=C[C@H](C(N)=O)C=C2)cc1: 0.0

**C15H29N3O3 (±1.3 kJ/mol)**

CCO[C@H]1CCC[C@H]2NCN[C@@H](N[C@@H]3CCO[C@@H]3CO)[C@H]21: 17.2
CCO[C@H]1CCC[C@H]2NCN[C@H](N[C@@H]3CCO[C@@H]3CO)[C@@H]21: 11.6
CCO[C@H]1CCC[C@H]2NCN[C@H](N[C@@H]3CCO[C@H]3CO)[C@@H]21: 8.6
CCO[C@H]1CCC[C@H]2NCN[C@@H](N[C@H]3CCO[C@@H]3CO)[C@H]21: 0.0

**C5H9N3O4 (±2 kJ/mol)**

NC(=O)[C@H]1CN([N+](=O)[O-])CCO1: 366.6
CC(=O)NCN(C=O)C[N+](=O)[O-]: 269.5
CC(=O)NCNC(=O)C[N+](=O)[O-]: 246.2
CC(=O)NNC(=O)NCC(=O)O: 0.0